Computed tautomers (isolated molecules, 298.15 K, from a machine-learned potential, ±1.4 kJ/mol)

tautomer A: tautomer B; ΔH (A to B) (kJ/mol); ΔG (A to B) (kJ/mol)
CN(CBr)CC=N: CN(C=CN)CBr; -4; -5
CN(CO)CC=N: CN(C=CN)CO; 0; -3
CN(CC=N)Cc1ccc(C#N)cc1: CN(C=CN)Cc1ccc(C#N)cc1; -4; -4